Vibrations (calculated, gas phase, harmonic)

OCC[C@@H]1N[C@@H]1CF, C5H10FNO

Vibrational wavenumbers, cm⁻¹: 36, 92, 148, 192, 243, 304, 381, 426, 489, 585, 600, 780, 841, 881, 923, 937, 1012, 1019, 1054, 1066, 1085, 1112, 1164, 1189, 1237, 1251, 1277, 1285, 1302, 1353, 1382, 1391, 1444, 1467, 1482, 1505, 1510, 1526, 2985, 3051, 3064, 3093, 3104, 3132, 3141, 3159, 3533, 3719
Zero-point energy: 97.1 kcal/mol
Entropy at 298.15 K (vibrations below 60 cm^-1 counted as 60): 377.8 J/(mol K)
Rotational constants (GHz): 4.064, 1.034, 1.002

OCC[C@@H]1N[C@@H]1[SiH3], C4H11NOSi

Vibrational wavenumbers, cm⁻¹: 45, 85, 158, 193, 211, 270, 379, 408, 515, 576, 582, 679, 726, 791, 868, 890, 921, 941, 961, 964, 973, 1025, 1042, 1112, 1123, 1162, 1212, 1247, 1263, 1291, 1353, 1369, 1387, 1458, 1470, 1480, 1527, 2248, 2257, 2279, 2984, 3047, 3089, 3100, 3115, 3136, 3518, 3719
Zero-point energy: 93.1 kcal/mol
Entropy at 298.15 K (vibrations below 60 cm^-1 counted as 60): 381.6 J/(mol K)
Rotational constants (GHz): 3.856, 1.186, 1.147

OCC[C@@H]1N[C@H]1[SiH3], C4H11NOSi

Vibrational wavenumbers, cm⁻¹: 52, 125, 137, 175, 224, 262, 368, 397, 568, 599, 641, 649, 760, 808, 842, 893, 915, 944, 956, 971, 1025, 1031, 1076, 1101, 1124, 1158, 1205, 1248, 1258, 1285, 1320, 1389, 1401, 1458, 1471, 1483, 1523, 2238, 2257, 2260, 2996, 3032, 3081, 3093, 3124, 3142, 3496, 3698
Zero-point energy: 93.3 kcal/mol
Entropy at 298.15 K (vibrations below 60 cm^-1 counted as 60): 379.2 J/(mol K)
Rotational constants (GHz): 5.430, 1.029, 0.976

OCC[C@@H]1N[C@H]1c1ccco1, C8H11NO2

Vibrational wavenumbers, cm⁻¹: 42, 64, 89, 134, 210, 229, 291, 382, 409, 446, 574, 606, 645, 684, 722, 744, 804, 821, 839, 879, 886, 899, 917, 943, 1022, 1031, 1046, 1078, 1102, 1106, 1126, 1156, 1183, 1207, 1234, 1250, 1268, 1288, 1295, 1355, 1388, 1402, 1424, 1468, 1472, 1483, 1524, 1559, 1653, 2994, 3033, 3081, 3095, 3152, 3182, 3260, 3271, 3296, 3515, 3695
Zero-point energy: 115.7 kcal/mol
Entropy at 298.15 K (vibrations below 60 cm^-1 counted as 60): 414.7 J/(mol K)
Rotational constants (GHz): 3.627, 0.517, 0.504